# Computed conformers (isolated molecules, atoms numbered as in the SMILES, hydrogens last, machine-learned potential, ±0.4 kJ/mol)

## O=C(O[C@H]1CCC[C@H](C(F)(F)F)C1)c1cnc(O)cn1

conformer: shape, relative energy (kJ/mol)
1: O1-C2-O3-C4 1°; C2-O3-C4-C5 81°; C7-C8-C9-F10 -62°; O1-C2-C14-C15 1°; N16-C17-O18-H32 0°; O3 on C4 axial; C9 on C8 equatorial, 0.0
2: O1-C2-O3-C4 -1°; C2-O3-C4-C5 156°; C7-C8-C9-F10 -62°; O1-C2-C14-C15 -3°; N16-C17-O18-H32 0°; O3 on C4 axial; C9 on C8 equatorial, 0.5
3: O1-C2-O3-C4 1°; C2-O3-C4-C5 82°; C7-C8-C9-F10 56°; O1-C2-C14-C15 4°; N16-C17-O18-H32 0°; O3 on C4 equatorial; C9 on C8 axial, 11.7
4: O1-C2-O3-C4 0°; C2-O3-C4-C5 158°; C7-C8-C9-F10 176°; O1-C2-C14-C15 -178°; N16-C17-O18-H32 0°; O3 on C4 equatorial; C9 on C8 axial, 17.2
5: O1-C2-O3-C4 -1°; C2-O3-C4-C5 158°; C7-C8-C9-F10 178°; O1-C2-C14-C15 2°; N16-C17-O18-H32 -179°; O3 on C4 axial; C9 on C8 equatorial, 20.0

## COC(=O)[C@H]1N[C@H]2CCC[C@H](C)[C@H]2[C@@H]1O[C@H]1C[C@@H]2CN[C@H]2C1

1: C1-O2-C3-O4 0°; O2-C3-C5-N6 178°; C13-C14-O15-C16 160°; C14-O15-C16-C17 102°; N6 on C7 equatorial; C12 on C11 axial; C14 on C13 axial, 0.0
2: C1-O2-C3-O4 -1°; O2-C3-C5-N6 172°; C13-C14-O15-C16 133°; C14-O15-C16-C17 -59°; hydrogen bond N6-H···O4 2.20 Å, 1.9
3: C1-O2-C3-O4 -1°; O2-C3-C5-N6 -38°; C13-C14-O15-C16 82°; C14-O15-C16-C17 78°, 2.2
4: C1-O2-C3-O4 0°; O2-C3-C5-N6 125°; C13-C14-O15-C16 176°; C14-O15-C16-C17 177°, 4.8
5: C1-O2-C3-O4 -1°; O2-C3-C5-N6 91°; C13-C14-O15-C16 157°; C14-O15-C16-C17 87°; N6 on C7 equatorial; C12 on C11 axial; C14 on C13 axial, 5.8

## COC(=O)[C@H]1N[C@H]2CCC[C@H](C)[C@H]2[C@@H]1O[C@@H]1C[C@H]2CN[C@H]2C1

1: C1-O2-C3-O4 1°; O2-C3-C5-N6 -175°; C13-C14-O15-C16 164°; C14-O15-C16-C17 -144°; N6 on C7 equatorial; C12 on C11 axial; C14 on C13 axial, 0.0
2: C1-O2-C3-O4 0°; O2-C3-C5-N6 27°; C13-C14-O15-C16 169°; C14-O15-C16-C17 -71°; N6 on C7 equatorial; C12 on C11 axial; C14 on C13 axial, 1.4
3: C1-O2-C3-O4 -1°; O2-C3-C5-N6 163°; C13-C14-O15-C16 85°; C14-O15-C16-C17 -169°; N6 on C7 axial; C12 on C11 equatorial; C14 on C13 equatorial; hydrogen bond N6-H···O4 2.25 Å, 1.4
4: C1-O2-C3-O4 -2°; O2-C3-C5-N6 163°; C13-C14-O15-C16 109°; C14-O15-C16-C17 -163°; N6 on C7 equatorial; C12 on C11 axial; C14 on C13 axial, 2.8
5: C1-O2-C3-O4 0°; O2-C3-C5-N6 -28°; C13-C14-O15-C16 175°; C14-O15-C16-C17 -64°; N6 on C7 equatorial; C12 on C11 axial; C14 on C13 axial, 6.5

## CS(=O)(=O)N1C=CCC1

1: C1-S2-N5-C6 -67°, 0.0
2: C1-S2-N5-C6 -136°, 4.0